Bonds broken and formed, calculated (gas phase, 298.15 K, bond dissociation enthalpies in kcal/mol, from a machine-learned potential, ±0.5 kcal/mol)

FCCCCCCl + BrBr -> FCCCCBr + ClCBr: ΔH -1.6 kcal/mol
  broken: C-C in FCCCCCCl 88.6, Br-Br in BrBr 46.0
  formed: C-Br in FCCCCBr 71.6, C-Br in ClCBr 64.6

FCCCCS + OO -> OC(CF)CCS + O: ΔH -65.6 kcal/mol
  broken: C-H in FCCCCS 100.2, O-O in OO 50.1
  formed: C-O in OC(CF)CCS 97.3, H-O in O 118.6